**Conformers (computed, gas phase, atoms numbered as in the SMILES, hydrogens last, ±0.4 kJ/mol)**

C#CC[C@@H]1CCC=C1CC#N

| conformer | shape | relative energy (kJ/mol) |
| --- | --- | --- |
| 1 | C2-C3-C4-C5 -170°; C7-C8-C9-C10 0° | 0.00 |
| 2 | C2-C3-C4-C5 -177°; C7-C8-C9-C10 4° | 0.68 |
| 3 | C2-C3-C4-C5 58°; C7-C8-C9-C10 133° | 1.13 |
| 4 | C2-C3-C4-C5 59°; C7-C8-C9-C10 5° | 1.77 |
| 5 | C2-C3-C4-C5 -61°; C7-C8-C9-C10 0° | 2.27 |

CC(=O)[C@@H]1[C@@H](CN)CO[C@@H]2c3nnccc3S[C@H]2[C@@H]1N

| conformer | shape | relative energy (kJ/mol) |
| --- | --- | --- |
| 1 | C1-C2-C4-C5 -116°; C4-C5-C6-N7 68°; C5-C6-N7-H28 -77°; C18-C19-N20-H37 -48° | 0.00 |
| 2 | C1-C2-C4-C5 -116°; C4-C5-C6-N7 68°; C5-C6-N7-H28 62°; C18-C19-N20-H37 71° | 3.80 |
| 3 | C1-C2-C4-C5 -147°; C4-C5-C6-N7 47°; C5-C6-N7-H28 -164°; C18-C19-N20-H37 -71° | 3.92 |
| 4 | C1-C2-C4-C5 -146°; C4-C5-C6-N7 61°; C5-C6-N7-H28 -173°; C18-C19-N20-H37 -69° | 8.90 |
| 5 | C1-C2-C4-C5 59°; C4-C5-C6-N7 64°; C5-C6-N7-H28 54°; C18-C19-N20-H37 72° | 12.20 |

CC(=O)[C@@H]1[C@@H](CN)CO[C@@H]2c3nnccc3S[C@H]2[C@H]1N

| conformer | shape | relative energy (kJ/mol) |
| --- | --- | --- |
| 1 | C1-C2-C4-C5 -143°; C4-C5-C6-N7 -50°; C5-C6-N7-H28 176°; C18-C19-N20-H37 -57° | 0.00 |
| 2 | C1-C2-C4-C5 -148°; C4-C5-C6-N7 -165°; C5-C6-N7-H28 -173°; C18-C19-N20-H37 69° | 11.48 |
| 3 | C1-C2-C4-C5 45°; C4-C5-C6-N7 -146°; C5-C6-N7-H28 -175°; C18-C19-N20-H37 176° | 14.78 |
| 4 | C1-C2-C4-C5 -148°; C4-C5-C6-N7 -162°; C5-C6-N7-H28 58°; C18-C19-N20-H37 -49° | 15.23 |
| 5 | C1-C2-C4-C5 56°; C4-C5-C6-N7 66°; C5-C6-N7-H28 80°; C18-C19-N20-H37 180° | 17.08 |

CC(=O)[C@@H]1[C@@H](CN)CO[C@H]2c3nnccc3S[C@H]2[C@H]1N

| conformer | shape | relative energy (kJ/mol) |
| --- | --- | --- |
| 1 | C1-C2-C4-C5 -112°; C4-C5-C6-N7 54°; C5-C6-N7-H28 51°; C18-C19-N20-H37 -52° | 0.00 |
| 2 | C1-C2-C4-C5 -123°; C4-C5-C6-N7 -169°; C5-C6-N7-H28 -168°; C18-C19-N20-H37 -167° | 3.12 |
| 3 | C1-C2-C4-C5 -139°; C4-C5-C6-N7 -53°; C5-C6-N7-H28 179°; C18-C19-N20-H37 52°; hydrogen bond N20-H···O9 2.08 Å | 4.01 |
| 4 | C1-C2-C4-C5 63°; C4-C5-C6-N7 -70°; C5-C6-N7-H28 86°; C18-C19-N20-H37 74° | 12.25 |
| 5 | C1-C2-C4-C5 66°; C4-C5-C6-N7 57°; C5-C6-N7-H28 162°; C18-C19-N20-H37 -166° | 12.54 |

CS(=O)(=O)[C@@H]1CSC[C@@H]1CCO

| conformer | shape | relative energy (kJ/mol) |
| --- | --- | --- |
| 1 | C1-S2-C5-C6 -171°; C8-C9-C10-C11 125°; C9-C10-C11-O12 59°; C10-C11-O12-H26 50°; hydrogen bond O12-H···O4 2.04 Å | 0.00 |
| 2 | C1-S2-C5-C6 -59°; C8-C9-C10-C11 166°; C9-C10-C11-O12 58°; C10-C11-O12-H26 48°; hydrogen bond O12-H···O3 1.96 Å | 2.68 |
| 3 | C1-S2-C5-C6 -81°; C8-C9-C10-C11 84°; C9-C10-C11-O12 59°; C10-C11-O12-H26 47° | 6.43 |
| 4 | C1-S2-C5-C6 70°; C8-C9-C10-C11 172°; C9-C10-C11-O12 -56°; C10-C11-O12-H26 -178° | 7.59 |
| 5 | C1-S2-C5-C6 -76°; C8-C9-C10-C11 90°; C9-C10-C11-O12 -61°; C10-C11-O12-H26 179° | 8.34 |

O=C(O)[C@@H](CS)B(O)O

| conformer | shape | relative energy (kJ/mol) |
| --- | --- | --- |
| 1 | O1-C2-O3-H10 0°; O1-C2-C4-C5 175°; C2-C4-C5-S6 -160°; C4-C5-S6-H14 85°; C2-C4-B7-O8 41°; hydrogen bond O8-H···O1 2.03 Å | 0.00 |
| 2 | O1-C2-O3-H10 -4°; O1-C2-C4-C5 -30°; C2-C4-C5-S6 -163°; C4-C5-S6-H14 -160°; C2-C4-B7-O8 -160° | 1.84 |
| 3 | O1-C2-O3-H10 0°; O1-C2-C4-C5 174°; C2-C4-C5-S6 -165°; C4-C5-S6-H14 -169°; C2-C4-B7-O8 31°; hydrogen bond O8-H···O1 1.98 Å | 2.55 |